## Enthalpies of isomers of C11H12O4, calculated (gas phase, 298.15 K, ±0.2 kcal/mol)

isomer                     ΔH relative to the lowest isomer listed (kcal/mol)
COc1ccc(/C=C/OCC(=O)O)cc1  0.1
COc1ccc(/C=C\OCC(=O)O)cc1  0.0